## Isomers, calculated (gas phase, 298.15 K, from a machine-learned potential, ±1.3 kJ/mol)

### C9H13ClF3NO4S3

isomer	relative enthalpy (kJ/mol)
CS(=O)(=O)[C@]1(S)CC[C@H]2SCN[C@H](OC(F)(F)F)[C@@]2(Cl)O1	31.0
CS(=O)(=O)[C@]1(S)CC[C@@H]2SCN[C@H](OC(F)(F)F)[C@]2(Cl)O1	25.0
CS(=O)(=O)[C@]1(S)CC[C@@H]2SCN[C@H](OC(F)(F)F)[C@@]2(Cl)O1	8.2
CS(=O)(=O)[C@]1(S)CC[C@H]2SCN[C@H](OC(F)(F)F)[C@]2(Cl)O1	0.0

### C16H29NO

isomer	relative enthalpy (kJ/mol)
CN[C@]12CCCCC[C@H]1C[C@@H]2C[C@H]1CCCOC1	17.7
CN[C@]12CCCCC[C@H]1C[C@H]2C[C@@H]1CCCOC1	12.4
CN[C@]12CCCCC[C@H]1C[C@@H]2C[C@@H]1CCCOC1	9.6
CN[C@]12CCCCC[C@H]1C[C@H]2C[C@H]1CCCOC1	0.0

### C9H11NO

isomer	relative enthalpy (kJ/mol)
c1cncc(OCC2CC2)c1	180.3
C=Cc1cc(OCC)ccn1	115.0
C=Cc1ccc(CO)nc1C	87.0
COc1cncc2c1CCC2	80.9
c1ccc2c(c1)CCOCN2	70.9
CC(=O)[C@H]1CCc2[nH]ccc21	69.4
c1ccc2c(c1)CCNCO2	68.4
CC(=O)c1cc(C)cc(N)c1	0.0